Calculated positions (Å), relaxed molecules. Atoms in the order of the SMILES, hydrogens last

# O=C(O)CCOC(=O)OCCF

Double bonds: O1=C2, C7=O8

Angles: O1–C2–O3 123°, O1–C2–C4 125°, O3–C2–C4 112°, C2–C4–C5 111°, C4–C5–O6 110°, C5–O6–C7 115°, O6–C7–O8 126°, O6–C7–O9 108°, O8–C7–O9 126°, C7–O9–C10 115°, O9–C10–C11 112°, C10–C11–F12 110°

{"atoms": ["O", "C", "O", "C", "C", "O", "C", "O", "O", "C", "C", "F", "H", "H", "H", "H", "H", "H", "H", "H", "H"],
 "positions": [[-0.753, 3.951, -0.985], [0.34, 3.447, -0.96], [1.477, 4.166, -0.916], [0.615, 1.972, -0.977], [-0.677, 1.183, -1.027], [-0.401, -0.222, -1.142], [-0.084, -0.822, 0.001], [-0.002, -0.294, 1.082], [0.126, -2.111, -0.255], [0.443, -2.902, 0.897], [-0.787, -3.269, 1.679], [-1.578, -4.129, 0.938], [1.211, 5.095, -0.902], [1.187, 1.716, -0.085], [1.239, 1.745, -1.841], [-1.282, 1.368, -0.144], [-1.252, 1.429, -1.914], [1.137, -2.361, 1.537], [0.915, -3.796, 0.498], [-1.375, -2.386, 1.921], [-0.498, -3.779, 2.598]]}

# COCCOCOCC(C)=O

Double bond: C9=O11

Angles: C1–O2–C3 112°, O2–C3–C4 109°, C3–C4–O5 110°, C4–O5–C6 114°, O5–C6–O7 113°, C6–O7–C8 113°, O7–C8–C9 111°, C8–C9–C10 118°, C8–C9–O11 119°, C10–C9–O11 123°

{"atoms": ["C", "O", "C", "C", "O", "C", "O", "C", "C", "C", "O", "H", "H", "H", "H", "H", "H", "H", "H", "H", "H", "H", "H", "H", "H"],
 "positions": [[2.166, 1.31, 0.606], [0.89, 0.718, 0.718], [0.703, 0.094, 1.967], [-0.6, -0.659, 1.944], [-0.478, -1.811, 1.119], [-1.48, -1.93, 0.153], [-1.445, -0.906, -0.798], [-0.266, -0.925, -1.585], [0.059, 0.462, -2.102], [-0.946, 1.554, -1.889], [1.113, 0.638, -2.674], [2.236, 1.741, -0.388], [2.956, 0.563, 0.729], [2.303, 2.094, 1.358], [0.681, 0.843, 2.768], [1.524, -0.603, 2.172], [-0.851, -0.979, 2.958], [-1.387, -0.003, 1.57], [-2.473, -1.874, 0.6], [-1.321, -2.907, -0.308], [-0.395, -1.589, -2.446], [0.589, -1.26, -1.001], [-0.621, 2.446, -2.415], [-1.025, 1.748, -0.821], [-1.929, 1.237, -2.232]]}

# O=C(O)CC1=NOCC1

Double bonds: O1=C2, C5=N6

Angles: O1–C2–O3 123°, O1–C2–C4 126°, O3–C2–C4 111°, C2–C4–C5 113°, C4–C5–N6 120°, C4–C5–C9 126°, N6–C5–C9 114°, C5–N6–O7 109°, N6–O7–C8 108°, O7–C8–C9 105°, C5–C9–C8 99°

{"atoms": ["O", "C", "O", "C", "C", "N", "O", "C", "C", "H", "H", "H", "H", "H", "H", "H"],
 "positions": [[1.211, -1.338, -1.311], [1.531, -1.361, -0.153], [2.467, -2.199, 0.333], [0.961, -0.498, 0.943], [-0.027, 0.493, 0.439], [0.185, 1.742, 0.602], [-0.897, 2.466, 0.095], [-1.698, 1.57, -0.705], [-1.351, 0.181, -0.198], [2.786, -2.717, -0.416], [0.503, -1.165, 1.678], [1.779, 0.017, 1.445], [-2.736, 1.859, -0.572], [-1.406, 1.692, -1.749], [-1.263, -0.556, -0.991], [-2.047, -0.188, 0.558]]}